Calculated positions (Å), relaxed molecules. Atoms in the order of the SMILES, hydrogens last

N1: at (0.798, 2.855, -1.331)
N2: at (0.582, 2.030, -0.598)
C3: at (0.313, 1.015, 0.195)
C4: at (-0.080, -0.195, -0.478)
O5: at (-0.165, -0.298, -1.690)
C6: at (-0.409, -1.423, 0.353)
Cl7: at (-0.294, -1.219, 2.117)
H8: at (0.407, 1.177, 1.252)
H9: at (0.274, -2.216, 0.065)
H10: at (-1.424, -1.726, 0.117)

SMILES: [N-]=[N+]=CC(=O)CCl

---

C1: at (-2.555, -1.674, 0.319)
C2: at (-1.649, -0.614, -0.255)
O3: at (-2.003, 0.167, -1.108)
N4: at (-0.384, -0.606, 0.304)
C5: at (0.677, 0.264, 0.058)
C6: at (1.871, -0.015, 0.925)
C7: at (0.581, 1.228, -0.877)
N8: at (1.652, 2.147, -1.149)
O9: at (1.529, 2.818, -2.167)
O10: at (2.606, 2.231, -0.380)
H11: at (-2.028, -2.605, 0.515)
H12: at (-3.364, -1.850, -0.381)
H13: at (-2.978, -1.313, 1.257)
H14: at (-0.205, -1.309, 0.999)
H15: at (1.989, 0.763, 1.676)
H16: at (2.785, -0.034, 0.342)
H17: at (1.750, -0.975, 1.427)
H18: at (-0.274, 1.377, -1.507)

SMILES: CC(=O)N/C(C)=C/[N+](=O)[O-]

---

C1: at (2.284, 2.815, 2.082)
C2: at (1.402, 1.849, 1.333)
O3: at (0.376, 2.203, 0.776)
N4: at (1.827, 0.560, 1.304)
C5: at (1.038, -0.471, 0.684)
C6: at (1.460, -1.810, 1.257)
O7: at (2.376, -1.942, 2.029)
C8: at (1.231, -0.542, -0.810)
C9: at (0.275, -0.675, -1.734)
C10: at (-1.184, -0.689, -1.513)
C11: at (-1.971, -1.668, -2.120)
C12: at (-3.344, -1.659, -1.913)
N13: at (-3.977, -0.747, -1.169)
C14: at (-3.217, 0.200, -0.611)
C15: at (-1.837, 0.279, -0.750)
H16: at (3.140, 2.335, 2.550)
H17: at (1.685, 3.312, 2.841)
H18: at (2.633, 3.571, 1.383)
H19: at (2.592, 0.254, 1.883)
H20: at (-0.019, -0.330, 0.916)
H21: at (0.880, -2.671, 0.892)
H22: at (2.268, -0.544, -1.128)
H23: at (0.592, -0.803, -2.763)
H24: at (-1.521, -2.433, -2.738)
H25: at (-3.967, -2.417, -2.368)
H26: at (-3.742, 0.942, -0.024)
H27: at (-1.281, 1.085, -0.289)

SMILES: CC(=O)N[C@H](C=O)/C=C\c1ccncc1

---

O1: at (0.680, -3.383, -0.673)
B2: at (-0.263, -2.508, -1.109)
O3: at (-1.104, -2.894, -2.112)
C4: at (-0.333, -1.113, -0.433)
C5: at (-1.192, -0.066, -0.687)
C6: at (-0.982, 1.069, 0.132)
C7: at (0.052, 0.851, 0.995)
O8: at (0.495, 1.716, 1.975)
C9: at (1.393, 2.652, 1.575)
F10: at (1.704, 3.373, 2.633)
F11: at (2.501, 2.107, 1.083)
F12: at (0.895, 3.457, 0.640)
S13: at (0.759, -0.699, 0.831)
H14: at (0.648, -4.218, -1.143)
H15: at (-1.743, -2.228, -2.365)
H16: at (-1.963, -0.104, -1.443)
H17: at (-1.547, 1.987, 0.099)

SMILES: OB(O)c1ccc(OC(F)(F)F)s1